## Conformers, calculated (gas phase, atoms numbered as in the SMILES, hydrogens last, from a machine-learned potential, ±0.1 kcal/mol)

### COCC(=O)CCC(=O)c1ccc(F)cc1

conformer: shape, ΔE (kcal/mol)
- 1: C1-O2-C3-C4 -76°; O2-C3-C4-O5 4°; C3-C4-C6-C7 -144°; C4-C6-C7-C8 65°; C6-C7-C8-O9 0°, 0.00
- 2: C1-O2-C3-C4 -75°; O2-C3-C4-O5 2°; C3-C4-C6-C7 -142°; C4-C6-C7-C8 64°; C6-C7-C8-O9 0°, 0.01
- 3: C1-O2-C3-C4 76°; O2-C3-C4-O5 -146°; C3-C4-C6-C7 151°; C4-C6-C7-C8 -65°; C6-C7-C8-O9 -2°, 0.28
- 4: C1-O2-C3-C4 -73°; O2-C3-C4-O5 -3°; C3-C4-C6-C7 143°; C4-C6-C7-C8 -67°; C6-C7-C8-O9 0°, 0.53
- 5: C1-O2-C3-C4 -179°; O2-C3-C4-O5 -175°; C3-C4-C6-C7 -180°; C4-C6-C7-C8 -180°; C6-C7-C8-O9 -1°, 0.82

### O/N=C(\OC(F)(F)F)n1cncn1

- 1: H14-O1-N2-C3 -179°; N2-C3-O4-C5 -109°; C3-O4-C5-F6 170°; N2-C3-N9-C10 36°, 0.00
- 2: H14-O1-N2-C3 178°; N2-C3-O4-C5 -69°; C3-O4-C5-F6 -131°; N2-C3-N9-C10 -30°, 0.08
- 3: H14-O1-N2-C3 179°; N2-C3-O4-C5 -66°; C3-O4-C5-F6 -14°; N2-C3-N9-C10 170°, 1.33

### CCOc1ccc(CCO)cc1

- 1: C1-C2-O3-C4 178°; C2-O3-C4-C5 -178°; C6-C7-C8-C9 -81°; C7-C8-C9-O10 -62°; C8-C9-O10-H24 56°, 0.00
- 2: C1-C2-O3-C4 -78°; C2-O3-C4-C5 178°; C6-C7-C8-C9 -80°; C7-C8-C9-O10 -61°; C8-C9-O10-H24 56°, 1.20
- 3: C1-C2-O3-C4 -80°; C2-O3-C4-C5 179°; C6-C7-C8-C9 95°; C7-C8-C9-O10 -61°; C8-C9-O10-H24 57°, 1.34
- 4: C1-C2-O3-C4 -180°; C2-O3-C4-C5 0°; C6-C7-C8-C9 -93°; C7-C8-C9-O10 -180°; C8-C9-O10-H24 179°, 1.36
- 5: C1-C2-O3-C4 180°; C2-O3-C4-C5 2°; C6-C7-C8-C9 -83°; C7-C8-C9-O10 68°; C8-C9-O10-H24 -173°, 1.81

### OCCN1CC[C@H](CNc2nnno2)C1

- 1: H16-O1-C2-C3 -178°; O1-C2-C3-N4 -71°; C2-C3-N4-C5 76°; C6-C7-C8-N9 -61°; C7-C8-N9-C10 167°; hydrogen bond N9-H···N4 2.05 Å, 0.00
- 2: H16-O1-C2-C3 -36°; O1-C2-C3-N4 54°; C2-C3-N4-C5 74°; C6-C7-C8-N9 61°; C7-C8-N9-C10 71°; hydrogen bond O1-H···N4 2.22 Å, 0.64
- 3: H16-O1-C2-C3 36°; O1-C2-C3-N4 -54°; C2-C3-N4-C5 -73°; C6-C7-C8-N9 65°; C7-C8-N9-C10 -104°; hydrogen bond O1-H···N4 2.22 Å, 1.32
- 4: H16-O1-C2-C3 73°; O1-C2-C3-N4 -177°; C2-C3-N4-C5 173°; C6-C7-C8-N9 -61°; C7-C8-N9-C10 -180°; hydrogen bond N9-H···N4 2.04 Å, 1.40
- 5: H16-O1-C2-C3 -36°; O1-C2-C3-N4 54°; C2-C3-N4-C5 73°; C6-C7-C8-N9 62°; C7-C8-N9-C10 165°; hydrogen bond O1-H···N4 2.23 Å, 1.81

### CC(=O)n1nc(C[C@H](O)[C@H](N)OC(F)(F)F)cc1/C=N/O

- 1: C1-C2-N4-N5 1°; N5-C6-C7-C8 -40°; C6-C7-C8-O9 67°; C7-C8-O9-H28 -50°; C7-C8-C10-N11 -58°; hydrogen bond O9-H···N5 2.02 Å, 0.00
- 2: C1-C2-N4-N5 1°; N5-C6-C7-C8 -56°; C6-C7-C8-O9 61°; C7-C8-O9-H28 -50°; C7-C8-C10-N11 65°; hydrogen bond O9-H···N5 2.10 Å, 0.07
- 3: C1-C2-N4-N5 1°; N5-C6-C7-C8 -119°; C6-C7-C8-O9 177°; C7-C8-O9-H28 158°; C7-C8-C10-N11 166°, 1.11
- 4: C1-C2-N4-N5 0°; N5-C6-C7-C8 -101°; C6-C7-C8-O9 -69°; C7-C8-O9-H28 144°; C7-C8-C10-N11 171°, 1.30
- 5: C1-C2-N4-N5 -2°; N5-C6-C7-C8 117°; C6-C7-C8-O9 57°; C7-C8-O9-H28 76°; C7-C8-C10-N11 -177°, 2.98

### CC(=O)n1nc(C[C@H](O)[C@H](N)OC(F)(F)F)cc1/C=N\O

- 1: C1-C2-N4-N5 2°; N5-C6-C7-C8 -97°; C6-C7-C8-O9 176°; C7-C8-O9-H28 -70°; C7-C8-C10-N11 49°, 0.00
- 2: C1-C2-N4-N5 1°; N5-C6-C7-C8 32°; C6-C7-C8-O9 -65°; C7-C8-O9-H28 54°; C7-C8-C10-N11 61°; hydrogen bond O9-H···N5 1.98 Å, 0.67
- 3: C1-C2-N4-N5 3°; N5-C6-C7-C8 -45°; C6-C7-C8-O9 56°; C7-C8-O9-H28 -40°; C7-C8-C10-N11 176°; hydrogen bond O9-H···N5 1.94 Å, 1.17
- 4: C1-C2-N4-N5 0°; N5-C6-C7-C8 47°; C6-C7-C8-O9 -67°; C7-C8-O9-H28 49°; C7-C8-C10-N11 62°; hydrogen bond O9-H···N5 2.01 Å, 2.65
- 5: C1-C2-N4-N5 1°; N5-C6-C7-C8 -54°; C6-C7-C8-O9 53°; C7-C8-O9-H28 -25°; C7-C8-C10-N11 63°; hydrogen bond O9-H···N5 1.94 Å, 2.89